Conformers of CO[C@@]12CC[C@@H](NO)[C@]1(NN)CC2 (calculated, gas phase, atoms numbered as in the SMILES, hydrogens last, from a machine-learned potential, ±0.1 kcal/mol):

conformer: shape | relative energy (kcal/mol)
1: C1-O2-C3-C4 75°; C5-C6-N7-O8 179°; C6-N7-O8-H23 -60°; C6-C9-N10-N11 63°; C9-N10-N11-H25 -165°; hydrogen bond N11-H···O2 2.15 Å | 0.00
2: C1-O2-C3-C4 72°; C5-C6-N7-O8 -57°; C6-N7-O8-H23 -124°; C6-C9-N10-N11 -52°; C9-N10-N11-H25 -158° | 0.09
3: C1-O2-C3-C4 67°; C5-C6-N7-O8 -59°; C6-N7-O8-H23 -124°; C6-C9-N10-N11 73°; C9-N10-N11-H25 38°; hydrogen bond N11-H···O2 2.16 Å | 1.18
4: C1-O2-C3-C4 64°; C5-C6-N7-O8 -173°; C6-N7-O8-H23 -87°; C6-C9-N10-N11 -86°; C9-N10-N11-H25 80° | 1.67
5: C1-O2-C3-C4 67°; C5-C6-N7-O8 -59°; C6-N7-O8-H23 -127°; C6-C9-N10-N11 -96°; C9-N10-N11-H25 -39°; hydrogen bond N10-H···O2 2.20 Å | 1.87